Conformers (calculated, isolated molecules, atoms numbered as in the SMILES, hydrogens last, ±0.004 eV)

CO/C(CS(C)(=O)=O)=N\Cc1ccc(C#N)cc1:

conformer: shape | ΔE (eV)
1: C1-O2-C3-C4 3°; O2-C3-C4-S5 90°; C3-C4-S5-C6 73°; C3-N9-C10-C11 -99°; N9-C10-C11-C12 46° | 0.000
2: C1-O2-C3-C4 3°; O2-C3-C4-S5 -93°; C3-C4-S5-C6 -69°; C3-N9-C10-C11 171°; N9-C10-C11-C12 24° | 0.027
3: C1-O2-C3-C4 -6°; O2-C3-C4-S5 95°; C3-C4-S5-C6 70°; C3-N9-C10-C11 -160°; N9-C10-C11-C12 153° | 0.032
4: C1-O2-C3-C4 -3°; O2-C3-C4-S5 93°; C3-C4-S5-C6 71°; C3-N9-C10-C11 83°; N9-C10-C11-C12 -112° | 0.050

C[Si](C)(C)/C(=C\c1cccs1)C1CC1:

1: C1-Si2-C5-C6 35°; C5-C6-C7-C8 61°; Si2-C5-C12-C13 -83° | 0.000
2: C1-Si2-C5-C6 95°; C5-C6-C7-C8 117°; Si2-C5-C12-C13 82° | 0.013
3: C1-Si2-C5-C6 -86°; C5-C6-C7-C8 64°; Si2-C5-C12-C13 85° | 0.026

OB(O)[C@@H]1CCCC[C@@H]2CC[C@@]21Cc1ccccn1:

1: H20-O1-B2-O3 -1°; O1-B2-O3-H21 176°; O1-B2-C4-C5 33°; C11-C12-C13-C14 172°; C12-C13-C14-C15 -93°; hydrogen bond O3-H···N19 1.87 Å | 0.000
2: H20-O1-B2-O3 -180°; O1-B2-O3-H21 178°; O1-B2-C4-C5 92°; C11-C12-C13-C14 173°; C12-C13-C14-C15 105° | 0.296
3: H20-O1-B2-O3 179°; O1-B2-O3-H21 179°; O1-B2-C4-C5 96°; C11-C12-C13-C14 40°; C12-C13-C14-C15 -95° | 0.370
4: H20-O1-B2-O3 0°; O1-B2-O3-H21 0°; O1-B2-C4-C5 137°; C11-C12-C13-C14 -83°; C12-C13-C14-C15 66° | 0.427
5: H20-O1-B2-O3 0°; O1-B2-O3-H21 -1°; O1-B2-C4-C5 129°; C11-C12-C13-C14 46°; C12-C13-C14-C15 -95° | 0.473